Enthalpies of isomers (calculated, isolated molecules, 298.15 K, machine-learned potential, ±0.3 kcal/mol):

C17H22O3

isomer: relative enthalpy (kcal/mol)
- C=C[C@@]1(O)CC[C@H](C)CC[C@H]1OC(=O)c1ccccc1: 0.0
- C=C[C@@]1(O)CC[C@@H](C)CC[C@H]1OC(=O)c1ccccc1: 0.2
- C=C[C@@]1(O)CC[C@@H](C)CC[C@@H]1OC(=O)c1ccccc1: 0.3
- C=C[C@@]1(O)CC[C@H](C)CC[C@@H]1OC(=O)c1ccccc1: 0.6

C14H14O

- C#C/C=C/OCC(=C)c1ccc(C)cc1: 0.0
- C#C/C=C\OCC(=C)c1ccc(C)cc1: 0.8

C13H16N2O

- CN(/C=C/c1ccc(C#N)cc1)CCCO: 0.0
- CN(/C=C\c1ccc(C#N)cc1)CCCO: 4.6